Calculated molecules in contact (gas phase, best geometry found, against the relaxed molecules far apart, machine-learned potential, ±0.4 kJ/mol)

pair: interaction energy (kJ/mol), closest contact
- CSCCCl with c1ccoc1 (furan): -19, H···H 2.70 Å
- NCNC(=O)O with CC(C)=O (acetone): -29, H···O 2.08 Å
- CC(=O)O (acetic acid) with NC=O (formamide): -66, H···O 1.68 Å
- [NH4+] (ammonium) with O=c1cccc[nH]1 (2-pyridone): -157, H···O 1.41 Å

21
CSCCCl and c1ccoc1, interaction energy -19 kJ/mol
C 1.67 0.83 1.03
S 1.25 2.46 0.38
C -0.27 2.06 -0.49
C -1.43 1.89 0.47
Cl -2.92 1.44 -0.42
H 1.74 0.11 0.22
H 2.64 0.93 1.51
H 0.95 0.50 1.77
H -0.13 1.15 -1.08
H -0.47 2.88 -1.18
H -1.24 1.09 1.18
H -1.64 2.81 1.00
C -0.81 -1.57 -0.97
C 0.47 -2.08 -1.39
C 1.07 -2.55 -0.27
O 0.27 -2.37 0.82
C -0.86 -1.77 0.37
H -1.57 -1.12 -1.57
H 0.87 -2.10 -2.39
H 2.02 -3.02 -0.08
H -1.62 -1.58 1.11

22
NCNC(=O)O and CC(C)=O, interaction energy -29 kJ/mol
N 0.89 -0.75 1.35
C 1.69 -1.05 0.16
N 0.85 -1.21 -1.00
C 0.02 -2.27 -1.05
O 0.03 -3.21 -0.28
O -0.85 -2.18 -2.09
H 1.51 -0.48 2.11
H 0.43 -1.60 1.65
H 2.28 -1.96 0.27
H 2.35 -0.22 -0.03
H 0.59 -0.38 -1.50
H -1.37 -2.98 -2.05
C -0.20 2.70 0.95
C -0.41 1.77 -0.22
C -1.70 1.00 -0.24
O 0.43 1.65 -1.09
H 0.79 3.13 0.92
H -0.95 3.49 0.92
H -0.34 2.14 1.88
H -1.65 0.25 0.56
H -1.83 0.50 -1.19
H -2.55 1.65 -0.03

14
CC(=O)O and NC=O, interaction energy -66 kJ/mol
C 2.33 0.28 1.49
C 1.07 0.11 0.69
O 0.00 0.59 1.01
O 1.26 -0.61 -0.40
H 2.13 0.86 2.38
H 2.73 -0.70 1.75
H 3.08 0.78 0.88
H 0.42 -0.70 -0.91
N -2.33 0.28 -0.59
C -2.03 -0.46 -1.66
O -0.92 -0.92 -1.90
H -1.60 0.48 0.09
H -3.26 0.63 -0.47
H -2.87 -0.62 -2.35